Conformers (computed, gas phase, atoms numbered as in the SMILES, hydrogens last, ±0.1 kcal/mol)

O=C(Cc1ccc([N+](=O)[O-])cc1)O/N=C/B(O)O:

conformer: shape | relative energy (kcal/mol)
1: O1-C2-C3-C4 -94°; C2-C3-C4-C5 73°; C6-C7-N8-O9 -179°; O1-C2-O13-N14 2°; C2-O13-N14-C15 179° | 0.00
2: O1-C2-C3-C4 -93°; C2-C3-C4-C5 84°; C6-C7-N8-O9 1°; O1-C2-O13-N14 3°; C2-O13-N14-C15 179° | 0.04
3: O1-C2-C3-C4 -109°; C2-C3-C4-C5 43°; C6-C7-N8-O9 178°; O1-C2-O13-N14 177°; C2-O13-N14-C15 -180° | 3.72
4: O1-C2-C3-C4 -111°; C2-C3-C4-C5 41°; C6-C7-N8-O9 -1°; O1-C2-O13-N14 178°; C2-O13-N14-C15 -178° | 3.74

O=C(Cc1ccc([N+](=O)[O-])cc1)O/N=C/C(F)F:

1: O1-C2-C3-C4 -91°; C2-C3-C4-C5 66°; C6-C7-N8-O9 -179°; O1-C2-O13-N14 1°; C2-O13-N14-C15 178° | 0.00
2: O1-C2-C3-C4 -87°; C2-C3-C4-C5 -112°; C6-C7-N8-O9 1°; O1-C2-O13-N14 1°; C2-O13-N14-C15 177° | 0.00
3: O1-C2-C3-C4 -95°; C2-C3-C4-C5 -108°; C6-C7-N8-O9 -180°; O1-C2-O13-N14 1°; C2-O13-N14-C15 175° | 0.03
4: O1-C2-C3-C4 30°; C2-C3-C4-C5 113°; C6-C7-N8-O9 178°; O1-C2-O13-N14 2°; C2-O13-N14-C15 -178° | 0.22
5: O1-C2-C3-C4 0°; C2-C3-C4-C5 89°; C6-C7-N8-O9 0°; O1-C2-O13-N14 0°; C2-O13-N14-C15 180° | 0.34

O=C(Cc1ccc([N+](=O)[O-])cc1)O/N=C\C(F)F:

1: O1-C2-C3-C4 -125°; C2-C3-C4-C5 86°; C6-C7-N8-O9 0°; O1-C2-O13-N14 -4°; C2-O13-N14-C15 168° | 0.00
2: O1-C2-C3-C4 -98°; C2-C3-C4-C5 -119°; C6-C7-N8-O9 1°; O1-C2-O13-N14 180°; C2-O13-N14-C15 -177° | 0.23
3: O1-C2-C3-C4 95°; C2-C3-C4-C5 97°; C6-C7-N8-O9 1°; O1-C2-O13-N14 -7°; C2-O13-N14-C15 178° | 0.31
4: O1-C2-C3-C4 0°; C2-C3-C4-C5 89°; C6-C7-N8-O9 -1°; O1-C2-O13-N14 -180°; C2-O13-N14-C15 -179° | 0.60

O=C(Cc1ccc([N+](=O)[O-])cc1)O/N=C/CCl:

1: O1-C2-C3-C4 -89°; C2-C3-C4-C5 -116°; C6-C7-N8-O9 -179°; O1-C2-O13-N14 2°; C2-O13-N14-C15 -179° | 0.00
2: O1-C2-C3-C4 -87°; C2-C3-C4-C5 -110°; C6-C7-N8-O9 -178°; O1-C2-O13-N14 0°; C2-O13-N14-C15 174° | 0.00
3: O1-C2-C3-C4 -95°; C2-C3-C4-C5 -114°; C6-C7-N8-O9 -180°; O1-C2-O13-N14 -1°; C2-O13-N14-C15 169° | 0.06
4: O1-C2-C3-C4 -85°; C2-C3-C4-C5 -111°; C6-C7-N8-O9 1°; O1-C2-O13-N14 6°; C2-O13-N14-C15 -171° | 0.10
5: O1-C2-C3-C4 -103°; C2-C3-C4-C5 -125°; C6-C7-N8-O9 0°; O1-C2-O13-N14 179°; C2-O13-N14-C15 -177° | 0.13